Computed positions (Å) and forces (kcal/mol/Å, ±0.2), one bond to hydrogen stretched or pressed. Atoms in the order of the SMILES, hydrogens last

| molecule | bond | relaxed length (Å) | length (Å) | force on H, away from its neighbour (kcal/mol/Å) | energy above the relaxed shape (kcal/mol) |
| --- | --- | --- | --- | --- | --- |
| C=C[C@@H](C[C@H](C=C)C(=C)C)NC(C)=O | C1–H15 | 1.082 | 0.952 | 154.5 | 8.9 |
| N#C[C@@H](CO)Cc1ccc(C(F)(F)F)cc1 | O5–H20 | 0.961 | 1.153 | -118.7 | 14.2 |

## C=C[C@@H](C[C@H](C=C)C(=C)C)NC(C)=O

| atom | x (Å) | y (Å) | z (Å) | Fx (kcal/mol/Å) | Fy (kcal/mol/Å) | Fz (kcal/mol/Å) |
| --- | --- | --- | --- | --- | --- | --- |
| C1 | -1.638 | -2.375 | -2.534 | -55.6 | -96.1 | 99.6 |
| C2 | -1.347 | -2.272 | -1.239 | -2.1 | -2.4 | 0.8 |
| C3 | -0.479 | -1.193 | -0.664 | 0.4 | 0.3 | -1.0 |
| C4 | -1.250 | -0.344 | 0.349 | -0.1 | -0.1 | -0.2 |
| C5 | -0.493 | 0.915 | 0.768 | 0.8 | 0.4 | 0.0 |
| C6 | -1.179 | 1.575 | 1.932 | 0.1 | 0.1 | 0.4 |
| C7 | -0.608 | 1.809 | 3.114 | 0.0 | -0.1 | -0.2 |
| C8 | -0.320 | 1.935 | -0.344 | 0.1 | -0.6 | 0.7 |
| C9 | -1.193 | 2.090 | -1.341 | -0.4 | -0.2 | -0.5 |
| C10 | 0.900 | 2.795 | -0.213 | -0.4 | 0.6 | 0.1 |
| N11 | 0.702 | -1.790 | -0.049 | 0.1 | 0.7 | -0.3 |
| C12 | 1.958 | -1.314 | -0.244 | 0.2 | 0.1 | 0.0 |
| C13 | 3.066 | -2.140 | 0.364 | -0.6 | -0.2 | 0.0 |
| O14 | 2.187 | -0.296 | -0.877 | -0.2 | -0.2 | 0.1 |
| H15 | -1.279 | -1.760 | -3.166 | 58.0 | 99.8 | -102.7 |
| H16 | -2.285 | -3.154 | -2.907 | -0.8 | -1.5 | 1.9 |
| H17 | -1.773 | -2.980 | -0.534 | 0.3 | -0.1 | 0.9 |
| H18 | -0.109 | -0.553 | -1.465 | -0.1 | -0.1 | 0.4 |
| H19 | -1.451 | -0.951 | 1.236 | 0.0 | -0.1 | 0.0 |
| H20 | -2.222 | -0.079 | -0.073 | 0.1 | 0.0 | 0.1 |
| H21 | 0.509 | 0.619 | 1.096 | -0.5 | 0.0 | -0.1 |
| H22 | -2.205 | 1.883 | 1.759 | -0.2 | 0.1 | 0.0 |
| H23 | -1.147 | 2.294 | 3.915 | 0.0 | -0.1 | -0.2 |
| H24 | 0.418 | 1.521 | 3.304 | -0.1 | 0.0 | 0.0 |
| H25 | -1.045 | 2.859 | -2.086 | 0.1 | 0.1 | -0.2 |
| H26 | -2.067 | 1.463 | -1.454 | 0.1 | 0.2 | 0.2 |
| H27 | 1.791 | 2.178 | -0.336 | 0.3 | -0.3 | -0.2 |
| H28 | 0.911 | 3.587 | -0.959 | 0.1 | -0.1 | 0.0 |
| H29 | 0.942 | 3.248 | 0.780 | 0.0 | -0.1 | -0.1 |
| H30 | 0.592 | -2.645 | 0.467 | -0.2 | -0.5 | 0.2 |
| H31 | 3.792 | -1.471 | 0.816 | 0.3 | 0.3 | 0.3 |
| H32 | 2.709 | -2.851 | 1.107 | 0.0 | 0.0 | -0.1 |
| H33 | 3.564 | -2.687 | -0.435 | 0.2 | -0.1 | -0.2 |

## N#C[C@@H](CO)Cc1ccc(C(F)(F)F)cc1

| atom | x (Å) | y (Å) | z (Å) | Fx (kcal/mol/Å) | Fy (kcal/mol/Å) | Fz (kcal/mol/Å) |
| --- | --- | --- | --- | --- | --- | --- |
| N1 | -1.473 | 3.955 | -2.639 | -0.7 | 1.0 | -0.6 |
| C2 | -0.956 | 3.167 | -1.969 | 0.6 | -1.0 | 1.1 |
| C3 | -0.377 | 2.167 | -1.066 | 1.0 | -0.1 | 0.2 |
| C4 | -0.793 | 2.506 | 0.371 | -2.0 | 5.0 | -3.8 |
| O5 | -2.187 | 2.388 | 0.563 | -55.7 | 84.7 | -52.5 |
| C6 | -0.824 | 0.757 | -1.499 | 0.2 | 0.0 | -0.4 |
| C7 | -0.190 | -0.311 | -0.654 | -0.8 | 0.4 | 0.4 |
| C8 | -0.854 | -0.828 | 0.456 | 1.5 | -0.6 | -0.6 |
| C9 | -0.252 | -1.793 | 1.258 | -1.0 | 0.5 | 0.1 |
| C10 | 1.023 | -2.244 | 0.949 | 0.2 | -0.3 | 0.6 |
| C11 | 1.711 | -3.263 | 1.807 | 0.1 | 0.2 | 0.0 |
| F12 | 2.204 | -4.272 | 1.075 | 0.0 | 0.1 | 0.2 |
| F13 | 2.748 | -2.727 | 2.468 | -0.3 | -0.3 | -0.2 |
| F14 | 0.895 | -3.795 | 2.720 | 0.2 | 0.1 | -0.2 |
| C15 | 1.699 | -1.739 | -0.158 | 1.0 | -0.1 | -0.5 |
| C16 | 1.092 | -0.778 | -0.952 | 0.3 | 0.0 | -0.1 |
| H17 | 0.712 | 2.242 | -1.132 | -0.2 | -0.1 | -0.3 |
| H18 | -0.329 | 1.792 | 1.047 | -0.8 | -1.2 | 0.7 |
| H19 | -0.437 | 3.505 | 0.626 | 0.9 | -0.2 | 0.2 |
| H20 | -2.709 | 3.253 | 0.007 | 57.0 | -88.4 | 55.1 |
| H21 | -1.908 | 0.705 | -1.420 | -0.3 | 0.0 | 0.1 |
| H22 | -0.559 | 0.614 | -2.546 | -0.1 | 0.0 | 0.2 |
| H23 | -1.846 | -0.470 | 0.695 | -0.7 | 0.3 | 0.3 |
| H24 | -0.774 | -2.191 | 2.115 | 0.1 | 0.0 | 0.0 |
| H25 | 2.689 | -2.101 | -0.399 | -0.5 | 0.1 | 0.1 |
| H26 | 1.614 | -0.393 | -1.818 | -0.1 | 0.0 | 0.1 |